Calculated conformers (isolated molecules, atoms numbered as in the SMILES, hydrogens last, ±0.004 eV)

N#Cc1ccc([C@H]2C(=O)N[C@H]2CO)cc1

conformer	shape	ΔE (eV)
1	C5-C6-C7-C8 -175°; N10-C11-C12-O13 -66°; C11-C12-O13-H23 177°	0.000
2	C5-C6-C7-C8 -12°; N10-C11-C12-O13 178°; C11-C12-O13-H23 -79°	0.005
3	C5-C6-C7-C8 5°; N10-C11-C12-O13 -175°; C11-C12-O13-H23 -172°	0.025
4	C5-C6-C7-C8 1°; N10-C11-C12-O13 -67°; C11-C12-O13-H23 82°	0.040
5	C5-C6-C7-C8 9°; N10-C11-C12-O13 47°; C11-C12-O13-H23 -51°	0.055

N#Cc1ccc([C@H]2C(=O)N[C@@H]2CO)cc1

conformer	shape	ΔE (eV)
1	C5-C6-C7-C8 -144°; N10-C11-C12-O13 -53°; C11-C12-O13-H23 55°	0.000
2	C5-C6-C7-C8 173°; N10-C11-C12-O13 -54°; C11-C12-O13-H23 56°	0.001
3	C5-C6-C7-C8 -150°; N10-C11-C12-O13 -172°; C11-C12-O13-H23 179°	0.004
4	C5-C6-C7-C8 -140°; N10-C11-C12-O13 68°; C11-C12-O13-H23 -176°	0.017
5	C5-C6-C7-C8 22°; N10-C11-C12-O13 -171°; C11-C12-O13-H23 -85°	0.043

CC#CC/N=C/C1CC1

conformer	shape	ΔE (eV)
1	C3-C4-N5-C6 -116°; N5-C6-C7-C8 147°	0.000
2	C3-C4-N5-C6 117°; N5-C6-C7-C8 146°	0.000
3	C3-C4-N5-C6 116°; N5-C6-C7-C8 145°	0.000
4	C3-C4-N5-C6 -117°; N5-C6-C7-C8 29°	0.004
5	C3-C4-N5-C6 -118°; N5-C6-C7-C8 31°	0.004

CP(C)CC(=O)C(N)=O

conformer	shape	ΔE (eV)
1	C1-P2-C4-C5 -44°; P2-C4-C5-O6 -85°; C4-C5-C7-N8 -174°; C5-C7-N8-H18 -176°	0.000
2	C1-P2-C4-C5 -82°; P2-C4-C5-O6 88°; C4-C5-C7-N8 172°; C5-C7-N8-H18 177°	0.063
3	C1-P2-C4-C5 -173°; P2-C4-C5-O6 -83°; C4-C5-C7-N8 -174°; C5-C7-N8-H18 -177°	0.081
4	C1-P2-C4-C5 51°; P2-C4-C5-O6 3°; C4-C5-C7-N8 -178°; C5-C7-N8-H18 -2°	0.174

19
CP(C)CC(=O)C(N)=O conformer 1, 0.000 eV
C -1.355 -0.268 -1.273
P -1.762 0.566 0.313
C -1.744 -0.887 1.429
C -0.131 1.360 0.771
C 1.022 0.450 0.565
O 1.402 -0.377 1.371
C 1.735 0.549 -0.797
N 2.679 -0.396 -0.954
O 1.441 1.402 -1.613
H -0.565 -1.015 -1.180
H -1.061 0.471 -2.016
H -2.259 -0.768 -1.621
H -2.581 -1.530 1.158
H -1.889 -0.563 2.459
H -0.818 -1.460 1.368
H -0.027 2.255 0.162
H -0.210 1.619 1.825
H 3.246 -0.396 -1.781
H 2.875 -1.012 -0.185

19
CP(C)CC(=O)C(N)=O conformer 2, 0.063 eV
C 0.589 -2.192 0.168
P 1.001 -0.475 0.664
C 0.933 -0.654 2.489
C -0.687 0.285 0.431
C -0.863 0.608 -1.011
O -1.301 -0.164 -1.838
C -0.402 2.010 -1.453
N -0.426 2.165 -2.788
O -0.069 2.853 -0.644
H 0.327 -2.209 -0.889
H -0.246 -2.591 0.745
H 1.462 -2.827 0.314
H 0.013 -1.139 2.816
H 1.009 0.327 2.955
H 1.784 -1.251 2.817
H -0.708 1.202 1.018
H -1.459 -0.414 0.751
H -0.186 3.052 -3.187
H -0.772 1.414 -3.357

19
CP(C)CC(=O)C(N)=O conformer 3, 0.081 eV
C 0.084 2.356 -1.611
P 0.512 1.509 -0.039
C -1.184 1.257 0.617
C 0.845 -0.178 -0.771
C 1.083 -1.190 0.295
O 2.151 -1.374 0.840
C -0.134 -2.032 0.727
N 0.140 -2.832 1.771
O -1.205 -1.947 0.157
H -0.690 1.824 -2.166
H 0.974 2.448 -2.232
H -0.271 3.360 -1.382
H -1.597 2.237 0.858
H -1.153 0.676 1.538
H -1.834 0.749 -0.093
H 0.006 -0.478 -1.397
H 1.758 -0.077 -1.357
H -0.563 -3.460 2.112
H 1.076 -2.849 2.133

19
CP(C)CC(=O)C(N)=O conformer 4, 0.174 eV
C 2.310 0.023 0.783
P 1.747 0.133 -0.961
C 1.214 1.889 -1.037
C 0.123 -0.742 -0.879
C -0.900 -0.373 0.158
O -0.808 0.523 0.967
C -2.174 -1.245 0.153
N -3.074 -0.854 1.073
O -2.307 -2.173 -0.621
H 2.502 -1.020 1.032
H 1.593 0.441 1.486
H 3.254 0.561 0.868
H 0.591 2.178 -0.194
H 0.670 2.057 -1.967
H 2.105 2.515 -1.061
H 0.306 -1.815 -0.787
H -0.365 -0.655 -1.855
H -2.851 -0.083 1.676
H -3.935 -1.359 1.168

O=C(/C=C(\O)C(=O)O)Cc1ccc(F)cc1

conformer	shape	ΔE (eV)
1	O1-C2-C3-C4 0°; C3-C4-O5-H18 0°; C3-C4-C6-O7 2°; C4-C6-O8-H19 0°; O1-C2-C9-C10 -109°; hydrogen bond O5-H···O1 1.65 Å	0.000
2	O1-C2-C3-C4 0°; C3-C4-O5-H18 0°; C3-C4-C6-O7 1°; C4-C6-O8-H19 0°; O1-C2-C9-C10 -104°; hydrogen bond O5-H···O1 1.65 Å	0.000
3	O1-C2-C3-C4 1°; C3-C4-O5-H18 0°; C3-C4-C6-O7 -1°; C4-C6-O8-H19 -180°; O1-C2-C9-C10 114°; hydrogen bond O5-H···O1 1.69 Å	0.032
4	O1-C2-C3-C4 0°; C3-C4-O5-H18 0°; C3-C4-C6-O7 0°; C4-C6-O8-H19 0°; O1-C2-C9-C10 -23°; hydrogen bond O5-H···O1 1.65 Å	0.042
5	O1-C2-C3-C4 -1°; C3-C4-O5-H18 0°; C3-C4-C6-O7 178°; C4-C6-O8-H19 -180°; O1-C2-C9-C10 -112°; hydrogen bond O5-H···O1 1.69 Å	0.062

CC(=O)N[C@]1(C(=O)Oc2ncno2)C[C@@H]1Cl

conformer	shape	ΔE (eV)
1	C1-C2-N4-C5 -176°; C2-N4-C5-C6 75°; N4-C5-C6-O7 -176°; C5-C6-O8-C9 177°; C6-O8-C9-N10 -98°	0.000
2	C1-C2-N4-C5 -180°; C2-N4-C5-C6 76°; N4-C5-C6-O7 -175°; C5-C6-O8-C9 178°; C6-O8-C9-N10 -97°	0.003
3	C1-C2-N4-C5 -179°; C2-N4-C5-C6 78°; N4-C5-C6-O7 -176°; C5-C6-O8-C9 178°; C6-O8-C9-N10 99°	0.014
4	C1-C2-N4-C5 -179°; C2-N4-C5-C6 67°; N4-C5-C6-O7 -159°; C5-C6-O8-C9 44°; C6-O8-C9-N10 35°	0.037
5	C1-C2-N4-C5 177°; C2-N4-C5-C6 69°; N4-C5-C6-O7 -160°; C5-C6-O8-C9 46°; C6-O8-C9-N10 32°	0.044